## Geometry and vibrations (calculated, isolated molecules, Å, at the energy minimum)

### C[S@](=O)CC(=O)[SiH3], C3H8O2SSi

15
C[S@](=O)CC(=O)[SiH3] C3H8O2SSi
H -2.3309 -0.9580 1.3833
H 1.7565 0.9771 -2.0103
H 1.0959 -1.4085 -1.2205
H 1.2472 1.4801 -0.3668
H 0.6635 2.3714 -1.8011
H -1.0983 0.9707 2.2461
S -0.5018 0.3592 -1.5679
C 0.4054 -0.7773 0.7327
C 0.9521 1.3990 -1.4103
C 0.1705 -1.1073 -0.7309
O 1.5469 -0.6471 1.1395
H -0.5989 -1.8706 -0.8472
H -0.7204 -1.2288 3.1534
Si -1.0617 -0.4643 1.9374
O -1.5261 0.9043 -0.6374

Frequencies (harmonic, cm-1): 37, 90, 135, 190, 199, 231, 282, 321, 374, 403, 485, 592, 623, 679, 699, 748, 873, 915, 941, 955, 969, 987, 1049, 1106, 1172, 1214, 1342, 1439, 1454, 1471, 1691, 2253, 2282, 2300, 3048, 3060, 3136, 3155, 3163
Zero-point energy: 65.9 kcal/mol
Entropy at 298.15 K (vibrations below 60 cm^-1 counted as 60): 397.4 J/(mol K)
Rotational constants (GHz): 2.646, 1.390, 1.114

### CCCC[C@H](Br)SC, C6H13BrS

21
CCCC[C@H](Br)SC C6H13BrS
H 0.7712 0.2620 1.2900
C 1.3614 -3.9454 0.5681
S 0.8230 -2.4956 1.4836
H 1.7458 -4.6504 1.3010
C 0.3017 -1.4459 0.1382
H 1.0830 -1.3902 -0.6169
C -0.8719 3.3799 -0.9118
C -0.3320 0.9617 -0.4133
H -1.0825 4.3580 -0.4818
H 0.2203 2.6508 0.7933
H 2.1538 -3.6882 -0.1313
H -1.1735 0.6421 -1.0303
H -0.9333 -0.1693 1.3263
H 0.5376 1.0230 -1.0749
Br -1.2271 -2.2176 -0.8499
C -0.6202 2.3386 0.1685
H 0.5223 -4.3912 0.0397
H -1.7215 3.0966 -1.5333
H -1.4886 2.2737 0.8283
H -0.0037 3.4801 -1.5638
C -0.0660 -0.0727 0.6702

Frequencies (harmonic, cm-1): 53, 61, 78, 109, 139, 168, 176, 230, 248, 258, 287, 408, 469, 553, 738, 741, 793, 806, 918, 938, 975, 980, 1035, 1062, 1087, 1128, 1140, 1195, 1229, 1266, 1305, 1331, 1339, 1356, 1379, 1412, 1419, 1472, 1480, 1490, 1495, 1505, 1508, 1518, 3018, 3025, 3029, 3035, 3046, 3058, 3072, 3088, 3099, 3109, 3116, 3139, 3152
Zero-point energy: 113.3 kcal/mol
Entropy at 298.15 K (vibrations below 60 cm^-1 counted as 60): 450.2 J/(mol K)
Rotational constants (GHz): 1.650, 0.566, 0.442

### C=C[C@@H](CC(=O)O)C[C@H](C=C)COC, C11H18O3

32
C=C[C@@H](CC(=O)O)C[C@H](C=C)COC C11H18O3
C -2.1515 -2.4216 1.6898
C 3.4684 -0.9717 -2.5221
C -0.2388 1.8250 -1.3328
H 1.2294 1.0381 -0.0220
C -1.1981 -0.3451 0.5867
H -1.8432 0.4953 0.3155
H 2.9750 -1.3728 -3.4128
C 0.6505 0.7044 -0.8867
H 0.1197 0.8672 1.7802
H 2.2109 1.2799 -2.2609
C -0.1610 -0.5431 -0.5256
H 0.0867 -0.8144 2.2787
H -0.8988 1.6088 -2.1688
H -1.5996 -2.2863 2.6101
O 2.5273 -0.6236 -1.5343
C -1.5304 0.4029 2.9644
H 1.1142 0.0343 -2.8865
H -2.7965 -3.2862 1.6321
H -1.8599 0.2901 4.7962
H 4.0707 -0.1069 -2.8172
O -2.5114 1.0724 2.7773
H -0.9365 3.8050 -1.1366
H -2.6464 -1.7742 -0.2249
H 4.1176 -1.7325 -2.0992
C 1.6477 0.3791 -1.9890
C -2.0622 -1.5721 0.6672
C -0.5332 0.0023 1.9120
H 0.5233 -1.3451 -0.2448
C -0.2715 3.0342 -0.7753
H 0.3651 3.2815 0.0646
O -1.1845 -0.0441 4.1921
H -0.6831 -0.8807 -1.4272

Frequencies (harmonic, cm-1): 12, 41, 48, 67, 72, 90, 97, 113, 147, 168, 177, 231, 272, 291, 301, 317, 385, 400, 416, 470, 527, 552, 582, 650, 666, 693, 700, 830, 871, 894, 914, 936, 942, 970, 997, 1004, 1022, 1028, 1037, 1063, 1108, 1121, 1137, 1153, 1172, 1185, 1200, 1227, 1235, 1249, 1263, 1294, 1310, 1321, 1324, 1336, 1358, 1375, 1400, 1419, 1426, 1459, 1464, 1481, 1484, 1493, 1500, 1512, 1527, 1692, 1693, 1819, 2962, 2994, 3010, 3016, 3041, 3048, 3050, 3062, 3088, 3114, 3128, 3140, 3141, 3143, 3154, 3235, 3238, 3765
Zero-point energy: 173.1 kcal/mol
Entropy at 298.15 K (vibrations below 60 cm^-1 counted as 60): 545.6 J/(mol K)
Rotational constants (GHz): 0.963, 0.340, 0.300

### N/C=C(/C(F)F)C1CC1, C6H9F2N

18
N/C=C(/C(F)F)C1CC1 C6H9F2N
C -1.3897 -0.1191 -1.4563
F -0.8544 -2.4674 1.0412
H -1.6711 0.5263 0.6187
H 1.1294 -2.3293 1.1651
C 0.3109 -1.9461 0.5566
F 0.4527 -2.4842 -0.6976
H -0.8613 -0.8903 -1.9923
H -1.2632 2.0947 -1.2666
C 0.2640 -0.4672 0.5245
C -0.6812 1.1856 -1.2371
C 1.2614 0.2009 1.1287
H 2.0766 -0.3397 1.5931
H 2.2286 1.9679 1.3951
N 1.3155 1.5683 1.2795
H 0.3246 1.2654 -1.6235
H 0.7114 2.0949 0.6706
C -0.8984 0.2314 -0.0813
H -2.4558 -0.0920 -1.6186

Frequencies (harmonic, cm-1): 45, 78, 148, 170, 202, 292, 346, 366, 411, 448, 566, 587, 617, 698, 752, 816, 835, 924, 940, 949, 1047, 1057, 1082, 1092, 1094, 1135, 1150, 1209, 1226, 1248, 1308, 1357, 1364, 1431, 1458, 1474, 1516, 1646, 1730, 3092, 3137, 3140, 3164, 3178, 3228, 3259, 3576, 3697
Zero-point energy: 91.9 kcal/mol
Entropy at 298.15 K (vibrations below 60 cm^-1 counted as 60): 394.5 J/(mol K)
Rotational constants (GHz): 1.994, 1.374, 0.988

### O=C(Nc1cnc[nH]1)[C@]12CCCCC[C@H]1SSC2, C12H17N3OS2

35
O=C(Nc1cnc[nH]1)[C@]12CCCCC[C@H]1SSC2 C12H17N3OS2
N -1.1538 -1.0146 3.5926
H 1.9922 2.4910 -1.8553
H -0.7413 -1.8002 -1.0923
C -1.9049 -0.1653 2.8313
C -1.4482 1.0203 -1.1516
H 1.8352 -1.5714 -0.5923
H 3.0846 -1.5168 -2.8304
H 1.7040 0.7351 0.1076
C -0.0671 -1.0289 -1.4674
N -2.8363 -0.3331 4.8644
H 3.3808 0.4523 -1.4536
C -2.9429 0.2488 3.6218
H 0.7962 1.5222 -2.6820
C -0.2716 0.2252 -0.5787
H -0.4076 -0.7912 -2.4783
C 0.9444 1.1720 -0.5452
C -0.4848 -0.2712 0.8580
C 1.3503 -1.5957 -1.5686
H 1.2609 -2.6488 -1.8396
H -2.0828 0.9514 1.1301
H -3.7433 0.9222 3.3711
C 2.2030 -0.9047 -2.6309
H -1.3728 -1.6839 5.6109
H 3.2209 0.9082 -3.1347
N -1.5971 0.1489 1.5069
O 0.3236 -1.0468 1.3569
H -0.3101 -1.4490 3.2537
C 2.6701 0.5031 -2.2838
C -1.7599 -1.0789 4.8106
S 0.3984 2.6409 0.3839
C 1.5663 1.4897 -1.9061
S -1.5224 2.7013 -0.4473
H -2.3986 0.5185 -0.9697
H 1.6337 -0.8732 -3.5654
H -1.3192 1.1226 -2.2264

Frequencies (harmonic, cm-1): 32, 45, 62, 83, 94, 120, 161, 163, 200, 245, 262, 277, 304, 314, 351, 366, 368, 375, 412, 461, 489, 503, 550, 604, 624, 642, 668, 713, 727, 747, 749, 753, 786, 807, 815, 835, 873, 884, 893, 915, 935, 954, 984, 1001, 1030, 1044, 1076, 1096, 1099, 1119, 1129, 1137, 1139, 1173, 1203, 1225, 1247, 1252, 1264, 1270, 1291, 1301, 1310, 1332, 1348, 1375, 1382, 1389, 1394, 1397, 1404, 1470, 1484, 1488, 1491, 1492, 1496, 1506, 1507, 1568, 1659, 1705, 3013, 3020, 3028, 3034, 3046, 3060, 3065, 3069, 3074, 3080, 3094, 3100, 3120, 3259, 3268, 3529, 3614
Zero-point energy: 181.4 kcal/mol
Entropy at 298.15 K (vibrations below 60 cm^-1 counted as 60): 539.9 J/(mol K)
Rotational constants (GHz): 0.622, 0.240, 0.199

### O=C[C@H](CCl)CC1CCC1, C8H13ClO

23
O=C[C@H](CCl)CC1CCC1 C8H13ClO
C -0.1960 -0.8935 -1.3049
H -0.8652 -0.6648 1.8851
H 0.8177 -1.2327 1.9345
C 0.1812 -0.3556 1.8464
H -0.2698 1.2706 -1.2722
H -2.2477 -1.1412 -1.9281
H 0.7473 2.6803 1.4956
H -0.2200 -1.7129 -0.5855
H 1.4820 0.5789 0.3869
O 2.1646 -1.3366 -1.4345
H -1.4916 0.4864 -0.2848
H -0.1748 0.9279 3.6803
H 1.2358 -0.3079 -2.8906
H -1.2295 -0.3068 -3.1126
H -0.9125 2.0564 1.5764
H 1.4914 0.8892 3.0786
C 0.4430 0.8386 2.7904
C 0.1432 1.7824 1.6050
C 1.1759 -0.8591 -1.9310
C -1.2558 -1.0997 -2.3675
Cl -1.0048 -2.6372 -3.2426
C -0.4388 0.4394 -0.5790
C 0.4242 0.5978 0.6539

Frequencies (harmonic, cm-1): 40, 55, 73, 94, 118, 166, 206, 270, 297, 328, 410, 472, 544, 629, 754, 786, 800, 840, 860, 911, 939, 960, 964, 985, 1010, 1069, 1092, 1099, 1134, 1170, 1196, 1211, 1225, 1252, 1260, 1266, 1272, 1288, 1294, 1329, 1357, 1363, 1408, 1423, 1482, 1485, 1491, 1496, 1518, 1786, 2897, 3008, 3045, 3047, 3051, 3070, 3072, 3078, 3085, 3115, 3120, 3135, 3148
Zero-point energy: 123.4 kcal/mol
Entropy at 298.15 K (vibrations below 60 cm^-1 counted as 60): 441.6 J/(mol K)
Rotational constants (GHz): 2.330, 0.502, 0.465